## Computed conformers (gas phase, atoms numbered as in the SMILES, hydrogens last, ±0.4 kJ/mol)

### C=C(C)/C=C\C=C/[Si](C)(C)C

conformer	shape	ΔE (kJ/mol)
1	C1-C2-C4-C5 -180°; C4-C5-C6-C7 -180°; C6-C7-Si8-C9 61°	0.0
2	C1-C2-C4-C5 -47°; C4-C5-C6-C7 175°; C6-C7-Si8-C9 -58°	1.4
3	C1-C2-C4-C5 45°; C4-C5-C6-C7 -173°; C6-C7-Si8-C9 19°	3.9
4	C1-C2-C4-C5 174°; C4-C5-C6-C7 -88°; C6-C7-Si8-C9 -168°	13.9

### C=C(C)/C=C\C=C\[Si](C)(C)C

conformer	shape	ΔE (kJ/mol)
1	C1-C2-C4-C5 -46°; C4-C5-C6-C7 174°; C6-C7-Si8-C9 -1°	0.0
2	C1-C2-C4-C5 46°; C4-C5-C6-C7 -176°; C6-C7-Si8-C9 -3°	0.1
3	C1-C2-C4-C5 -180°; C4-C5-C6-C7 180°; C6-C7-Si8-C9 60°	2.8
4	C1-C2-C4-C5 -169°; C4-C5-C6-C7 50°; C6-C7-Si8-C9 116°	15.7

### C=C(C)/C=C/C=C\c1ccccc1

conformer	shape	ΔE (kJ/mol)
1	C1-C2-C4-C5 179°; C4-C5-C6-C7 -177°; C6-C7-C8-C9 -141°	0.0
2	C1-C2-C4-C5 -30°; C4-C5-C6-C7 177°; C6-C7-C8-C9 142°	13.4
3	C1-C2-C4-C5 -30°; C4-C5-C6-C7 -176°; C6-C7-C8-C9 -142°	13.5
4	C1-C2-C4-C5 -178°; C4-C5-C6-C7 -37°; C6-C7-C8-C9 139°	17.4

### C=C(C)/C=C\C=C/c1ccccc1

conformer	shape	ΔE (kJ/mol)
1	C1-C2-C4-C5 -179°; C4-C5-C6-C7 170°; C6-C7-C8-C9 143°	0.0
2	C1-C2-C4-C5 -50°; C4-C5-C6-C7 178°; C6-C7-C8-C9 -138°	4.3
3	C1-C2-C4-C5 169°; C4-C5-C6-C7 -62°; C6-C7-C8-C9 -19°	14.0
4	C1-C2-C4-C5 -52°; C4-C5-C6-C7 -55°; C6-C7-C8-C9 -48°	16.2

### C=C(C)/C=C\C=C\c1ccccc1

conformer	shape	ΔE (kJ/mol)
1	C1-C2-C4-C5 -180°; C4-C5-C6-C7 -179°; C6-C7-C8-C9 -3°	0.0
2	C1-C2-C4-C5 -45°; C4-C5-C6-C7 175°; C6-C7-C8-C9 -9°	2.0
3	C1-C2-C4-C5 -171°; C4-C5-C6-C7 50°; C6-C7-C8-C9 -170°	19.0
4	C1-C2-C4-C5 52°; C4-C5-C6-C7 38°; C6-C7-C8-C9 14°	24.5

### C=C/C=C/C(=O)O

conformer	shape	ΔE (kJ/mol)
1	C1-C2-C3-C4 180°; C3-C4-C5-O6 0°; C4-C5-O7-H13 180°	0.0
2	C1-C2-C3-C4 -180°; C3-C4-C5-O6 -180°; C4-C5-O7-H13 180°	1.4
3	C1-C2-C3-C4 -30°; C3-C4-C5-O6 0°; C4-C5-O7-H13 180°	12.8
4	C1-C2-C3-C4 180°; C3-C4-C5-O6 161°; C4-C5-O7-H13 -8°	27.0

13
C=C/C=C/C(=O)O conformer 1, 0.0 kJ/mol
C 1.6038 -1.7174 -1.4959
C 1.3663 -0.6204 -0.7662
C 0.0629 -0.3175 -0.2122
C -0.1987 0.7729 0.5229
C -1.5538 1.0034 1.0500
O -2.5107 0.2884 0.8852
O -1.6175 2.1467 1.7668
H 2.5836 -1.9255 -1.8982
H 0.8157 -2.4291 -1.7015
H 2.1665 0.0826 -0.5681
H -0.7471 -1.0127 -0.4026
H 0.5603 1.5074 0.7518
H -2.5313 2.2212 2.0678

13
C=C/C=C/C(=O)O conformer 2, 1.4 kJ/mol
C 2.5810 0.7734 0.1295
C 1.6302 -0.1642 0.2203
C 0.2259 0.1180 -0.0014
C -0.7350 -0.8141 0.0903
C -2.1608 -0.5381 -0.1298
O -3.0315 -1.3689 -0.0420
O -2.4233 0.7499 -0.4447
H 2.3325 1.7968 -0.1172
H 3.6208 0.5391 0.3008
H 1.8969 -1.1844 0.4694
H -0.0477 1.1355 -0.2517
H -0.5094 -1.8415 0.3388
H -3.3795 0.7984 -0.5623

13
C=C/C=C/C(=O)O conformer 3, 12.8 kJ/mol
C 1.6325 1.8225 -0.2814
C 0.6146 1.3949 -1.0353
C -0.3656 0.3970 -0.6125
C -0.1204 -0.6033 0.2437
C -1.2004 -1.5353 0.6136
O -2.3361 -1.5040 0.2102
O -0.7659 -2.4693 1.4875
H 2.3265 2.5615 -0.6522
H 1.7796 1.4597 0.7266
H 0.4690 1.8242 -2.0187
H -1.3631 0.4577 -1.0321
H 0.8564 -0.7748 0.6722
H -1.5270 -3.0310 1.6785

13
C=C/C=C/C(=O)O conformer 4, 27.0 kJ/mol
C 0.9247 -1.1225 2.1455
C -0.0713 -0.5910 1.4273
C 0.1088 -0.0927 0.0764
C -0.8854 0.4347 -0.6541
C -0.7696 0.9139 -2.0506
O -1.7269 1.0595 -2.7595
O 0.4704 1.1822 -2.5223
H 0.7636 -1.4828 3.1500
H 1.9234 -1.2081 1.7385
H -1.0659 -0.5144 1.8490
H 1.1096 -0.1925 -0.3346
H -1.8908 0.4834 -0.2590
H 1.1094 1.1304 -1.8066